Computed isomers (gas phase, 298.15 K)

C5H12N2O2 (±1.7 kJ/mol):

isomer: enthalpy above the lowest of these (kJ/mol)
- CC(=O)N[C@@H](CN)CO: 0
- CN(CO)C(=O)CCN: 28
- NCN1CCO[C@@H](O)C1: 96
- COCCC(=N)OCN: 115
- CONC(=O)NC(C)C: 139

C8H14BrN (±0.8 kJ/mol):

- CN(C)[C@@H]1C=CCC[C@H]1Br: 0
- CN(C)[C@@H]1C=CCC[C@@H]1Br: 8

C9H16O3 (±0.9 kJ/mol):

- CO[C@H]1CC[C@@H](OC(C)=O)CC1: 0
- CO[C@H]1CC[C@H](OC(C)=O)CC1: 1